Distorted molecules: calculated positions (pm) and forces (nN, ±0.014); atoms in the order of the SMILES, hydrogens last

**C#CCC(=O)CS**

Energy above the relaxed shape: 438 zJ

atom x y z Fx Fy Fz
C1 -12.7 -52.0 237.1 5.686 7.174 -10.067
C2 45.4 17.6 135.6 -9.942 -10.134 15.903
C3 83.0 97.7 30.1 13.054 -12.284 -3.186
C4 75.0 12.3 -107.2 5.012 2.559 -3.189
O5 162.5 17.3 -199.3 -4.202 0.160 5.629
C6 -47.3 -65.3 -127.0 -1.833 -2.364 -1.111
S7 -192.8 50.1 -105.2 0.706 -0.677 -4.667
H8 -53.0 -102.6 325.9 1.000 0.722 -1.592
H9 203.9 91.4 53.0 -4.090 2.124 -1.764
H10 42.0 181.7 19.0 -4.644 10.923 -1.032
H11 -39.5 -99.4 -238.5 -1.051 0.326 3.582
H12 -58.1 -147.9 -47.2 0.314 1.772 -2.569
H13 -195.0 44.5 20.7 -0.009 -0.299 4.067

**FC(F)[C@H]1CCC=C[C@@H]1CCl**

Energy above the relaxed shape: 337 zJ

atom x y z Fx Fy Fz
F1 -273.9 -18.6 144.8 0.019 -0.117 -0.073
C2 -175.7 -91.9 85.8 0.165 0.495 0.876
F3 -121.2 -170.4 183.4 -0.015 0.000 -0.058
C4 -71.3 -1.0 25.9 1.379 -2.543 -3.163
C5 9.9 82.1 112.1 -12.265 6.978 8.879
C6 72.3 200.8 59.2 3.442 0.398 -2.637
C7 164.4 138.5 -41.4 1.560 1.437 -1.320
C8 151.8 12.8 -83.9 -0.048 0.023 -0.092
C9 42.6 -80.4 -38.6 -0.528 -1.642 -1.667
C10 -1.1 -172.1 -151.9 0.337 -0.176 -0.161
Cl11 -83.6 -84.1 -284.1 0.000 0.021 0.037
H12 -223.7 -157.8 13.7 0.117 0.096 -0.126
H13 -122.2 55.7 -52.6 0.190 0.227 0.239
H14 -95.2 144.8 183.2 3.871 -2.330 -2.170
H15 45.4 40.9 201.0 2.327 -1.888 1.244
H16 130.8 256.0 132.9 -0.150 -0.275 0.152
H17 9.2 274.8 9.0 -0.460 -0.519 0.273
H18 244.5 199.7 -81.2 0.157 -0.139 -0.232
H19 222.4 -26.7 -156.0 -0.004 0.006 0.041
H20 83.7 -148.1 37.4 -0.065 0.028 0.029
H21 -70.0 -249.0 -118.2 -0.014 0.000 0.013
H22 85.3 -220.3 -196.7 -0.017 -0.077 -0.087

**NC/N=C\S**

Energy above the relaxed shape: 47 zJ

atom x y z Fx Fy Fz
N1 88.3 182.6 -82.5 0.402 0.168 -1.950
C2 7.2 82.6 -25.3 0.177 1.112 8.002
N3 54.3 -52.3 -29.0 0.324 -1.081 -1.267
C4 -12.7 -143.9 26.8 -0.063 0.135 -0.024
S5 -160.4 -118.0 121.9 -0.003 0.081 -0.111
H6 183.1 177.7 -47.8 -0.093 -0.144 0.125
H7 92.7 160.6 -181.1 0.474 0.577 -0.412
H8 3.3 110.6 91.6 -0.126 -0.858 -3.302
H9 -95.1 91.9 -53.5 -1.229 -0.051 -1.210
H10 19.2 -247.2 18.5 0.112 0.066 0.162
H11 -179.3 -247.2 150.0 0.022 -0.003 -0.011

**C=C(S)/C=C\c1ccc(F)cc1**

Energy above the relaxed shape: 54 zJ

atom x y z Fx Fy Fz
C1 -250.2 90.1 22.6 -0.026 -0.017 -0.019
C2 -200.7 41.8 136.9 -0.556 0.085 0.210
S3 -296.1 -72.8 232.1 -0.042 -0.055 0.016
C4 -73.3 86.2 195.9 -4.369 -0.339 0.773
C5 39.7 73.2 133.8 8.287 3.458 3.198
C6 84.6 16.0 10.7 -0.794 -1.339 -1.872
C7 21.2 -98.4 -39.0 0.219 -0.207 -0.482
C8 60.0 -154.6 -159.7 -0.019 -0.150 -0.005
C9 163.1 -95.4 -230.6 0.005 0.005 -0.038
F10 200.5 -149.2 -347.9 -0.010 0.018 0.046
C11 229.7 16.5 -184.2 -0.048 -0.076 0.062
C12 190.1 70.8 -62.6 -0.028 0.139 0.249
H13 -343.8 54.6 -18.1 0.026 -0.010 -0.010
H14 -196.3 166.7 -31.4 -0.013 0.003 0.027
H15 -192.5 -130.3 294.3 -0.010 0.010 -0.013
H16 -80.6 129.8 295.0 0.310 -0.033 -0.154
H17 130.5 121.7 194.1 -2.912 -1.590 -2.003
H18 -58.5 -144.7 17.4 -0.045 0.035 0.003
H19 12.3 -243.2 -198.7 0.011 -0.001 -0.015
H20 310.5 58.7 -241.8 0.016 0.024 0.005
H21 241.6 157.8 -24.2 -0.005 0.045 0.022

**CO[C@H]1COC(=O)[C@@H]1c1cccs1**

Energy above the relaxed shape: 1286 zJ

atom x y z Fx Fy Fz
C1 265.4 148.9 -115.4 -4.998 -3.142 -12.573
O2 124.7 190.1 -134.8 -0.776 -1.754 5.298
C3 46.5 132.1 -19.4 -5.012 -5.911 -17.286
C4 -92.5 174.5 -32.3 -0.890 8.036 3.784
O5 -171.7 131.5 -132.6 0.075 -10.354 -3.612
C6 -121.4 -9.3 -156.3 -6.666 -0.080 -7.788
O7 -179.4 -88.6 -246.1 6.004 7.273 9.245
C8 4.0 -14.7 -71.6 2.406 -7.705 0.184
C9 -35.5 -112.8 52.5 16.787 11.589 -9.925
C10 -142.4 -156.6 85.3 -12.047 -8.886 9.758
C11 -128.4 -224.2 209.5 -2.411 -7.981 5.857
C12 13.3 -230.6 265.3 -13.196 -4.493 3.000
S13 77.9 -134.7 165.6 14.296 6.600 -4.097
H14 270.4 28.1 -137.9 0.440 4.837 1.509
H15 292.3 205.9 -218.1 1.678 -2.228 4.520
H16 295.7 180.4 -25.1 2.774 1.681 4.547
H17 94.9 135.0 62.3 4.999 0.448 9.570
H18 -85.3 271.3 -68.2 0.751 4.594 0.549
H19 -145.0 183.1 61.4 -0.316 -0.909 0.931
H20 73.0 -82.1 -146.0 -1.450 3.131 3.293
H21 -223.8 -145.5 30.2 -6.211 0.022 -3.051
H22 -214.6 -304.9 255.5 3.885 4.285 -2.137
H23 43.8 -278.9 359.6 -0.118 0.948 -1.574

**C#CCCSC(=O)CCF**

Energy above the relaxed shape: 542 zJ

atom x y z Fx Fy Fz
C1 -267.4 -242.0 -290.0 7.388 6.483 13.539
C2 -212.8 -194.0 -189.7 -3.162 -2.688 -4.965
C3 -152.7 -136.5 -72.3 3.563 -11.371 1.166
C4 4.8 -190.4 -64.6 -3.481 20.197 -4.169
S5 75.6 -118.5 76.0 3.318 2.948 4.158
C6 119.7 72.5 36.6 -6.297 -5.450 -2.904
O7 65.6 118.0 -61.5 2.064 -0.201 0.688
C8 174.0 148.8 147.4 3.897 -1.657 -4.285
C9 97.4 268.7 164.6 0.695 7.476 2.024
F10 -16.8 252.7 240.7 -0.682 -1.152 -0.837
H11 -308.0 -278.3 -366.0 -5.086 -4.577 -9.594
H12 -191.2 -189.7 18.3 -0.453 1.257 -1.002
H13 -176.7 -40.3 -72.8 0.258 7.012 0.849
H14 23.0 -281.8 -64.6 1.556 -12.955 -0.493
H15 63.1 -128.9 -145.6 -1.850 -2.735 1.136
H16 200.1 91.6 228.0 -0.508 -2.378 4.012
H17 278.0 161.8 108.8 -0.795 1.724 0.190
H18 158.3 336.5 233.9 -0.899 -0.639 -2.307
H19 72.8 319.5 64.2 0.476 -1.294 2.794

**O=CC[C@H](C[C@@H]1CO1)c1ccccc1**

Energy above the relaxed shape: 60 zJ

atom x y z Fx Fy Fz
O1 -68.6 362.2 55.5 -0.023 -0.045 -0.063
C2 -103.5 304.9 -45.0 0.045 0.086 0.086
C3 -104.4 155.8 -62.9 -0.036 -0.107 -0.036
C4 -41.7 79.2 53.0 0.047 -0.144 0.291
C5 110.7 101.3 60.4 -0.048 -0.006 -0.013
C6 185.3 50.5 -59.3 0.028 0.006 -0.007
C7 305.4 117.9 -108.0 0.025 -0.008 -0.012
O8 181.0 133.7 -176.7 -0.018 -0.003 -0.010
C9 -74.5 -68.4 50.7 -0.071 0.488 -3.626
C10 -93.1 -139.4 -68.0 -0.007 0.228 -0.693
C11 -118.9 -276.2 -66.1 0.009 -0.054 0.005
C12 -126.1 -344.4 54.7 -0.148 -0.666 -0.147
C13 -107.8 -274.9 173.8 -0.718 -3.564 -1.373
C14 -83.5 -143.7 162.1 1.391 5.516 8.977
H15 -139.6 362.6 -132.0 -0.002 -0.017 -0.003
H16 -209.3 126.9 -75.9 0.000 0.006 0.002
H17 -55.4 134.8 -158.2 0.001 -0.001 0.010
H18 -82.9 120.6 145.2 -0.016 -0.012 0.056
H19 130.7 207.7 72.3 -0.001 -0.004 0.010
H20 148.9 50.0 148.9 0.001 -0.010 0.026
H21 174.9 -55.1 -81.6 0.000 -0.009 -0.009
H22 340.2 206.6 -56.5 -0.006 -0.013 -0.004
H23 380.4 61.6 -162.2 -0.022 0.020 0.022
H24 -87.7 -88.3 -163.2 -0.011 -0.047 -0.102
H25 -133.2 -329.3 -159.2 0.005 0.019 0.028
H26 -146.4 -450.5 56.2 -0.019 -0.065 -0.092
H27 -113.9 -326.8 268.4 0.067 0.334 0.034
H28 -68.5 -84.5 264.4 -0.477 -1.925 -3.358

**C#CCC(=O)/C=C\[C@H](O)C#N**

Energy above the relaxed shape: 825 zJ

atom x y z Fx Fy Fz
C1 -69.2 354.4 113.8 -1.055 -0.524 -1.238
C2 -106.0 278.0 24.0 3.612 4.461 6.547
C3 -103.6 161.8 -51.2 -12.246 6.349 -10.656
C4 -9.9 66.4 -57.1 7.961 -13.355 5.109
O5 42.6 11.9 -151.3 -0.242 1.983 -2.951
C6 21.8 -11.9 76.8 -7.300 21.981 0.280
C7 64.5 -121.1 104.0 3.499 -15.035 -1.798
C8 77.2 -235.7 7.1 1.689 8.018 -8.241
O9 201.7 -207.7 -89.7 -3.205 -1.326 2.591
C10 -42.7 -259.9 -77.1 32.700 7.338 20.327
N11 -128.8 -282.4 -128.1 -31.485 -7.854 -18.924
H12 -45.9 426.8 192.1 -0.521 -0.947 -1.370
H13 -112.6 198.1 -173.1 0.346 -1.271 4.630
H14 -211.5 118.7 -43.7 2.926 -0.179 0.044
H15 0.6 66.4 164.3 1.120 -2.923 -2.364
H16 83.8 -159.4 196.0 0.789 -0.344 4.710
H17 123.1 -311.3 48.4 1.759 -7.188 3.718
H18 175.5 -128.8 -136.6 -0.342 0.816 -0.412